# Conformers, computed (gas phase, atoms numbered as in the SMILES, hydrogens last, from a machine-learned potential, ±0.004 eV)

## CS(=O)(=O)C1CCN(F)CC1

conformer: shape, ΔE (eV)
1: C1-S2-C5-C6 64°; S2 on C5 equatorial; F9 on N8 equatorial, 0.000
2: C1-S2-C5-C6 -62°; S2 on C5 equatorial; F9 on N8 equatorial, 0.000
3: C1-S2-C5-C6 63°; S2 on C5 equatorial; F9 on N8 axial, 0.018
4: C1-S2-C5-C6 -68°; S2 on C5 axial; F9 on N8 axial, 0.037
5: C1-S2-C5-C6 62°; S2 on C5 equatorial; F9 on N8 axial, 0.040

## CS(=O)(=O)C1CCN(S)CC1

1: C1-S2-C5-C6 -64°; C7-N8-S9-H20 -65°; S2 on C5 equatorial; S9 on N8 equatorial, 0.000
2: C1-S2-C5-C6 -62°; C7-N8-S9-H20 65°; S2 on C5 equatorial; S9 on N8 equatorial, 0.005
3: C1-S2-C5-C6 -68°; C7-N8-S9-H20 -64°; S2 on C5 axial; S9 on N8 equatorial, 0.058
4: C1-S2-C5-C6 -176°; C7-N8-S9-H20 -117°; S2 on C5 equatorial; S9 on N8 equatorial, 0.112
5: C1-S2-C5-C6 66°; C7-N8-S9-H20 -64°; S2 on C5 axial; S9 on N8 equatorial, 0.170

## CS(=O)(=O)N1CCC(C(F)(F)F)CC1

1: C1-S2-N5-C6 -70°; C7-C8-C9-F10 178°; S2 on N5 equatorial; C9 on C8 equatorial, 0.000
2: C1-S2-N5-C6 -124°; C7-C8-C9-F10 59°; S2 on N5 axial; C9 on C8 equatorial, 0.047
3: C1-S2-N5-C6 142°; C7-C8-C9-F10 58°; S2 on N5 equatorial; C9 on C8 equatorial, 0.054
4: C1-S2-N5-C6 -70°; C7-C8-C9-F10 63°; S2 on N5 equatorial; C9 on C8 axial, 0.066
5: C1-S2-N5-C6 -92°; C7-C8-C9-F10 -58°; S2 on N5 axial; C9 on C8 axial, 0.104

## CS(=O)(=O)N1CCC(CN)CC1

1: C1-S2-N5-C6 71°; C7-C8-C9-N10 -174°; C8-C9-N10-H23 -171°; S2 on N5 equatorial; C9 on C8 equatorial, 0.000
2: C1-S2-N5-C6 71°; C7-C8-C9-N10 -62°; C8-C9-N10-H23 63°; S2 on N5 equatorial; C9 on C8 equatorial, 0.018
3: C1-S2-N5-C6 -144°; C7-C8-C9-N10 -175°; C8-C9-N10-H23 -173°; S2 on N5 equatorial; C9 on C8 equatorial, 0.062
4: C1-S2-N5-C6 144°; C7-C8-C9-N10 -61°; C8-C9-N10-H23 76°; S2 on N5 equatorial; C9 on C8 equatorial, 0.088
5: C1-S2-N5-C6 -70°; C7-C8-C9-N10 -173°; C8-C9-N10-H23 54°; S2 on N5 equatorial; C9 on C8 axial, 0.096

## CS(=O)(=O)N1CCCCC1

1: C1-S2-N5-C6 70°; S2 on N5 equatorial, 0.000
2: C1-S2-N5-C6 -144°; S2 on N5 equatorial, 0.067
3: C1-S2-N5-C6 -73°, 0.267
4: C1-S2-N5-C6 81°, 0.311
5: C1-S2-N5-C6 -81°, 0.319

## CSC1CCN(Br)CC1

1: C1-S2-C3-C4 69°; S2 on C3 equatorial; Br7 on N6 equatorial, 0.000
2: C1-S2-C3-C4 -63°; S2 on C3 equatorial; Br7 on N6 equatorial, 0.018
3: C1-S2-C3-C4 170°; S2 on C3 equatorial; Br7 on N6 axial, 0.059
4: C1-S2-C3-C4 -64°; S2 on C3 equatorial; Br7 on N6 axial, 0.066
5: C1-S2-C3-C4 167°, 0.279